## Effects of one substituent, calculated (gas phase, 298.15 K, from a machine-learned potential, ±0.6 kcal/mol)

### Bond dissociation enthalpy

substituent: molecule | product | bond dissociation enthalpy (kcal/mol)
amino: C#CCCCN | C#CC[CH2] + [CH2]N | 83.4
propynyl: C#CCCCC#CC | C#CC[CH2] + [CH2]C#CC | 79.5
isopropyl: C#CCCCC(C)C | C#CC[CH2] + [CH2]C(C)C | 89.8
4-methylphenyl: C#CCCCc1ccc(C)cc1 | C#CC[CH2] + [CH2]c1ccc(C)cc1 | 78.9
trifluoromethyl: C#CCCCC(F)(F)F | C#CC[CH2] + [CH2]C(F)(F)F | 94.0
methylsulfinyl: C#CCCCS(C)=O | C#CC[CH2] + [CH2]S(C)=O | 91.2
H: C#CCCC | C#CC[CH2] + [CH3] | 90.6
2-hydroxyethyl: C#CCCCCCO | C#CC[CH2] + [CH2]CCO | 90.2
dimethylamino: C#CCCCN(C)C | C#CC[CH2] + [CH2]N(C)C | 82.3
methoxymethyl: C#CCCCCOC | C#CC[CH2] + [CH2]COC | 91.2
allyl: C#CCCCCC=C | C#CC[CH2] + [CH2]CC=C | 90.4
chloromethyl: C#CCCCCCl | C#CC[CH2] + [CH2]CCl | 90.5

### Hydrogenation of the C=O bond with [H][H]

substituent: molecule | product | reaction enthalpy (kcal/mol)
aminomethyl: CC(C)(C)CC(=O)CN | CC(C)(C)CC(O)CN | -15.0
carboxymethyl: CC(C)(C)CC(=O)CC(=O)O | CC(C)(C)CC(O)CC(=O)O | -16.9
phenyl: CC(C)(C)CC(=O)c1ccccc1 | CC(C)(C)CC(O)c1ccccc1 | -11.9
vinyl: C=CC(=O)CC(C)(C)C | C=CC(O)CC(C)(C)C | -12.1
H: CC(C)(C)CC=O | CC(C)(C)CCO | -15.8
fluoromethyl: CC(C)(C)CC(=O)CF | CC(C)(C)CC(O)CF | -16.4
carboxy: CC(C)(C)CC(=O)C(=O)O | CC(C)(C)CC(O)C(=O)O | -18.1

### Proton affinity

substituent: molecule | product | proton affinity (kcal/mol)
acetoxy: CC(=O)Oc1cccc(C(=O)OCBr)c1 | CC(=O)Oc1cccc(C(=[OH+])OCBr)c1 | 198.9
mercapto: O=C(OCBr)c1cccc(S)c1 | [OH+]=C(OCBr)c1cccc(S)c1 | 196.3
carbamoyl: NC(=O)c1cccc(C(=O)OCBr)c1 | NC(=O)c1cccc(C(=[OH+])OCBr)c1 | 196.7
acetyl: CC(=O)c1cccc(C(=O)OCBr)c1 | CC(=O)c1cccc(C(=[OH+])OCBr)c1 | 196.3
vinyl: C=Cc1cccc(C(=O)OCBr)c1 | C=Cc1cccc(C(=[OH+])OCBr)c1 | 198.1
benzyl: O=C(OCBr)c1cccc(Cc2ccccc2)c1 | [OH+]=C(OCBr)c1cccc(Cc2ccccc2)c1 | 202.1
methylthio: CSc1cccc(C(=O)OCBr)c1 | CSc1cccc(C(=[OH+])OCBr)c1 | 198.7
fluoro: O=C(OCBr)c1cccc(F)c1 | [OH+]=C(OCBr)c1cccc(F)c1 | 193.2
methoxy: COc1cccc(C(=O)OCBr)c1 | COc1cccc(C(=[OH+])OCBr)c1 | 199.0
dimethylamino: CN(C)c1cccc(C(=O)OCBr)c1 | CN(C)c1cccc(C(=[OH+])OCBr)c1 | 203.7
hydroxymethyl: O=C(OCBr)c1cccc(CO)c1 | OCc1cccc(C(=[OH+])OCBr)c1 | 202.8
nitro: O=C(OCBr)c1cccc([N+](=O)[O-])c1 | O=[N+]([O-])c1cccc(C(=[OH+])OCBr)c1 | 188.9